**Geometry, calculated (gas phase, Å, at the energy minimum)**

CC(=O)Nc1ncccc1OC(C)=O, C9H10N2O3:

Rotational constants (GHz): 0.881, 0.562, 0.364

24
CC(=O)Nc1ncccc1OC(C)=O
H -0.760 -0.569 2.964
O 1.225 -0.302 1.184
C 1.559 -1.600 1.496
C -2.663 0.715 0.489
H 3.426 -1.053 2.350
H -1.368 2.168 -2.720
H 3.499 -1.450 0.640
C -0.897 1.306 -3.184
H 1.417 0.467 -0.894
N 0.478 0.666 -1.201
C -2.370 0.206 1.740
O 1.477 1.081 -3.150
H -1.579 0.471 -3.044
C 3.046 -1.731 1.588
H -3.143 0.096 2.485
N -1.757 0.880 -0.482
C 0.427 1.023 -2.542
H -0.713 1.486 -4.237
H 3.300 -2.755 1.835
C -0.121 -0.010 1.009
C -0.507 0.518 -0.235
O 0.751 -2.464 1.662
C -1.053 -0.163 2.008
H -3.672 1.014 0.239

CC(=O)Oc1cccnc1C(=O)O, C8H7NO4:

Rotational constants (GHz): 1.201, 0.775, 0.523

20
CC(=O)Oc1cccnc1C(=O)O
C -0.113 0.929 0.589
H -1.997 -1.074 -2.708
H -1.396 2.417 1.663
H 1.902 1.869 2.973
H 3.418 0.247 1.840
O 0.226 -0.633 -1.232
O -2.059 2.225 0.975
C -0.804 -1.536 -1.057
C 1.579 1.324 2.097
C 2.422 0.419 1.462
H 2.560 -0.977 -0.182
H -0.602 -2.077 -3.108
C -1.507 1.317 0.172
C 0.666 -0.003 -0.096
O -1.131 -1.928 0.023
N 0.345 1.573 1.667
C -1.387 -1.912 -2.375
H -2.004 -2.795 -2.259
O -2.073 0.874 -0.791
C 1.954 -0.258 0.348

CC(=O)Oc1cccnc1CC#N, C9H8N2O2:

Rotational constants (GHz): 1.378, 0.685, 0.539

21
CC(=O)Oc1cccnc1CC#N
H 0.826 2.445 -2.597
H 3.011 -2.274 1.541
C -1.829 -0.187 0.790
H -0.702 1.964 -3.389
H 2.782 -0.359 -0.080
H -2.396 -0.523 1.655
C 0.683 -0.203 0.251
H -0.714 2.826 -1.830
O -0.774 -0.206 -1.996
H 0.956 -3.075 2.701
C -0.180 0.794 -1.706
N -0.293 -1.713 1.810
C 0.911 -2.255 1.998
C -0.418 -0.699 0.952
C -1.948 1.266 0.674
C -0.191 2.093 -2.442
C 1.934 -0.757 0.458
C 2.055 -1.809 1.351
O 0.609 0.891 -0.593
N -2.052 2.411 0.558
H -2.270 -0.630 -0.105

CC(=O)Oc1cccnc1ON=O, C7H6N2O4:

Rotational constants (GHz): 1.025, 0.802, 0.494

19
CC(=O)Oc1cccnc1ON=O
H 2.435 -0.379 -1.170
H -1.714 2.924 -2.116
N -2.411 -0.728 1.465
H -1.223 3.300 -0.452
O -3.267 -0.131 1.941
H -0.006 3.279 -1.723
C 1.799 -0.803 -0.406
C 1.161 -2.544 1.098
C -0.090 -0.647 1.050
H 2.866 -2.666 -0.196
C -0.708 1.362 -1.100
H 1.302 -3.523 1.534
O -1.120 0.100 1.528
C -0.926 2.813 -1.380
C 0.714 -0.090 0.050
C 2.031 -2.067 0.132
O 0.471 1.184 -0.424
O -1.434 0.458 -1.396
N 0.119 -1.842 1.564

CC(=O)Oc1cccnc1[N+](=O)[O-], C7H6N2O4:

Rotational constants (GHz): 1.286, 0.774, 0.549

19
CC(=O)Oc1cccnc1[N+](=O)[O-]
C 0.274 -0.429 -0.308
N 0.199 2.070 -0.249
C -0.687 0.020 1.783
O 0.325 -0.568 1.055
C 0.330 -1.467 -2.460
O -0.472 2.969 -0.706
O -1.649 0.507 1.267
H -0.006 -1.034 3.505
H 0.347 -2.538 -0.581
N 0.214 0.913 -2.294
C 0.320 -1.580 -1.079
C 0.274 -0.199 -3.025
H -1.262 0.203 3.809
O 0.879 2.123 0.770
H 0.278 -0.063 -4.097
H 0.373 -2.344 -3.088
H 0.413 0.676 3.445
C -0.375 -0.047 3.239
C 0.224 0.788 -0.986